# Computed reaction enthalpies from bond strengths (gas phase, 298.15 K, bond dissociation enthalpies in kcal/mol, ±0.5 kcal/mol)

NC(=O)CC(N)=O + chloromethane, CCl → CC(=O)CC(N)=O + NCl; broken C-N in NC(=O)CC(N)=O 101.3, C-Cl in chloromethane, CCl 83.6; formed C-C in CC(=O)CC(N)=O 86.1, N-Cl in NCl 61.3; ΔH 184.9 - 147.4 = 37.5 kcal/mol

O=C(CO)CC(=O)CF + hydrogen chloride, Cl → O=C(CF)CC(=O)C(O)Cl + hydrogen, [H][H]; broken C-H in O=C(CO)CC(=O)CF 80.8, Cl-H in hydrogen chloride, Cl 103.0; formed C-Cl in O=C(CF)CC(=O)C(O)Cl 66.5, H-H in hydrogen, [H][H] 104.1; ΔH 183.8 - 170.6 = 13.2 kcal/mol